Molecules relaxed and distorted, calculated positions (Å). Atoms in the order of the SMILES, hydrogens last

COc1ccc([C@@H]2O[C@H]2[S@](C)=O)cc1:

Relaxed:
atom x y z
C1 2.58 -4.14 -1.12
O2 1.39 -3.52 -1.55
C3 0.96 -2.44 -0.85
C4 -0.22 -1.84 -1.30
C5 -0.73 -0.74 -0.65
C6 -0.08 -0.20 0.46
C7 -0.59 1.01 1.15
O8 -2.00 1.30 1.00
C9 -1.06 2.18 0.41
S10 -0.97 3.80 1.18
C11 -2.58 4.33 0.58
O12 0.05 4.56 0.43
C13 1.09 -0.80 0.91
C14 1.62 -1.92 0.27
H15 3.42 -3.45 -1.16
H16 2.75 -4.96 -1.80
H17 2.48 -4.52 -0.10
H18 -0.72 -2.27 -2.16
H19 -1.65 -0.29 -0.99
H20 -0.22 1.18 2.15
H21 -1.01 2.21 -0.68
H22 -2.55 4.33 -0.51
H23 -2.75 5.34 0.95
H24 -3.34 3.65 0.96
H25 1.60 -0.40 1.78
H26 2.53 -2.36 0.64

6.00 eV higher:
atom x y z
C1 2.51 -4.04 -1.26
O2 1.52 -3.55 -1.52
C3 0.93 -2.48 -0.87
C4 -0.32 -1.87 -1.35
C5 -0.63 -0.75 -0.76
C6 -0.03 -0.26 0.56
C7 -0.73 1.03 1.23
O8 -2.01 1.25 1.05
C9 -1.02 2.15 0.37
S10 -0.93 3.77 1.11
C11 -2.56 4.40 0.51
O12 -0.02 4.51 0.42
C13 1.11 -0.90 0.91
C14 1.61 -2.13 0.30
H15 3.43 -3.54 -1.16
H16 2.80 -4.89 -1.93
H17 2.49 -4.46 -0.09
H18 -0.63 -2.26 -2.17
H19 -1.67 -0.25 -0.95
H20 -0.21 1.26 2.18
H21 -0.92 2.18 -0.68
H22 -2.67 4.28 -0.53
H23 -2.75 5.35 0.81
H24 -3.25 3.76 0.93
H25 1.53 -0.43 1.76
H26 2.56 -2.30 0.74

CC(C)(C)C1C=CC=C1:

3.90 eV higher:
atom x y z
C1 1.48 0.52 -0.47
C2 0.02 0.69 -0.55
C3 -0.45 0.70 -1.93
C4 -0.18 2.10 0.16
C5 -0.77 -0.38 0.29
C6 -0.30 -0.49 1.84
C7 0.20 -1.78 2.02
C8 0.17 -2.47 0.89
C9 -0.50 -1.76 -0.01
H10 1.81 -0.40 -1.16
H11 2.05 1.27 -1.06
H12 1.88 0.51 0.52
H13 -0.25 -0.29 -2.30
H14 -0.06 1.57 -2.65
H15 -1.63 0.85 -2.04
H16 -1.43 2.19 0.30
H17 0.16 2.79 -0.55
H18 0.12 2.16 1.10
H19 -1.72 -0.24 0.29
H20 -0.29 0.23 2.48
H21 0.54 -2.10 3.04
H22 0.15 -3.54 0.72
H23 -0.58 -2.09 -1.23

Relaxed:
atom x y z
C1 1.51 0.52 -0.51
C2 0.00 0.71 -0.49
C3 -0.54 0.68 -1.92
C4 -0.34 2.07 0.12
C5 -0.68 -0.40 0.34
C6 -0.25 -0.49 1.78
C7 0.16 -1.74 2.07
C8 0.05 -2.56 0.86
C9 -0.44 -1.81 -0.14
H10 1.78 -0.44 -0.95
H11 1.98 1.31 -1.10
H12 1.92 0.55 0.50
H13 -0.28 -0.25 -2.42
H14 -0.12 1.50 -2.50
H15 -1.63 0.77 -1.93
H16 -1.41 2.22 0.18
H17 0.08 2.87 -0.49
H18 0.08 2.17 1.12
H19 -1.76 -0.21 0.31
H20 -0.29 0.34 2.47
H21 0.52 -2.09 3.02
H22 0.31 -3.61 0.81
H23 -0.64 -2.14 -1.15